## Proton affinities, calculated (gas phase, 298.15 K, ±1.8 kJ/mol)

### NCCC(=O)O

| ion formed | atom | proton affinity (kJ/mol) |
| --- | --- | --- |
| [NH3+]CCC(=O)O | N | 928.7 |

### CC(=O)NCOCO

| ion formed | atom | proton affinity (kJ/mol) |
| --- | --- | --- |
| CC(=[OH+])NCOCO | O | 897.1 |

### NC(=O)c1ccoc1

| ion formed | atom | proton affinity (kJ/mol) |
| --- | --- | --- |
| NC(=[OH+])c1ccoc1 | O | 878.5 |

### CC1=NNCC1

| ion formed | atom | proton affinity (kJ/mol) |
| --- | --- | --- |
| CC1=N[NH2+]CC1 | N | 916.8 |
| CC1=[NH+]NCC1 | N | 916.1 |

### CC(C)C(Br)CO

| ion formed | atom | proton affinity (kJ/mol) |
| --- | --- | --- |
| CC(C)C(Br)C[OH2+] | O | 788.1 |

### Oc1cscc1S

| ion formed | atom | proton affinity (kJ/mol) |
| --- | --- | --- |
| Oc1cscc1[SH2+] | S | 790.7 |
| [OH2+]c1cscc1S | O | 748.0 |

### CC1COC(C(N)=O)C1

| ion formed | atom | proton affinity (kJ/mol) |
| --- | --- | --- |
| CC1COC(C(N)=[OH+])C1 | O | 895.4 |

### CN(C)C#[N+][O-]

| ion formed | atom | proton affinity (kJ/mol) |
| --- | --- | --- |
| C[NH+](C)C#[N+][O-] | N | 827.8 |